Calculated heats of reaction (gas phase, 298.15 K, from a machine-learned potential, ±0.8 kcal/mol)

reaction	reaction enthalpy (kcal/mol)	Gibbs energy of reaction (kcal/mol)
OB(O)COCOCc1ccncc1 + chlorine, ClCl → OB(O)COCOCc1ccnc(Cl)c1 + hydrogen chloride, Cl	-31.8	-31.5
OB(O)COCOCc1ccncc1 + nitric acid, O[N+](=O)[O-] → O=[N+]([O-])c1cnccc1COCOCB(O)O + water, O	-26.7	-25.2
OCCCOCOCC1CCC1 + hydrogen, [H][H] → CCCCCOCOCCCO	-33.3	-26.3
OCCCOCOCC1CCC1 + methane, C → ethanol, CCO + CCOCOCC1CCC1	4.4	1.3
OCCOCOCc1ccc(F)cc1 + chlorine, ClCl → OCCOCOCc1ccc(F)c(Cl)c1 + hydrogen chloride, Cl	-26.6	-25.8
OCCOCOCc1ccc(F)cc1 + nitric acid, O[N+](=O)[O-] → O=[N+]([O-])c1cc(F)ccc1COCOCCO + water, O	-27.4	-25.0
OCOCOCc1ccc(Cl)cc1 + chlorine, ClCl → OCOCOCc1ccc(Cl)cc1Cl + hydrogen chloride, Cl	-28.6	-28.3
OCOCOCc1ccc(Cl)cc1 + chlorine, ClCl → OCOCOCc1ccc(Cl)c(Cl)c1 + hydrogen chloride, Cl	-26.7	-26.3